# Effects of one substituent, computed (gas phase, 298.15 K, ±2 kJ/mol)

## Bond dissociation enthalpy

{"substituent": "phenyl", "molecule": "Sc1ccc2ccc(-c3ccccc3)nc2c1", "product": "Sc1ccc2c[c]c(-c3ccccc3)nc2c1 + [H]", "bond_dissociation_enthalpy_kj_per_mol": 468}
{"substituent": "tert-butyl", "molecule": "CC(C)(C)c1ccc2ccc(S)cc2n1", "product": "CC(C)(C)c1[c]cc2ccc(S)cc2n1 + [H]", "bond_dissociation_enthalpy_kj_per_mol": 468}
{"substituent": "vinyl", "molecule": "C=Cc1ccc2ccc(S)cc2n1", "product": "C=Cc1[c]cc2ccc(S)cc2n1 + [H]", "bond_dissociation_enthalpy_kj_per_mol": 470}
{"substituent": "methyl", "molecule": "Cc1ccc2ccc(S)cc2n1", "product": "Cc1[c]cc2ccc(S)cc2n1 + [H]", "bond_dissociation_enthalpy_kj_per_mol": 472}
{"substituent": "amino", "molecule": "Nc1ccc2ccc(S)cc2n1", "product": "Nc1[c]cc2ccc(S)cc2n1 + [H]", "bond_dissociation_enthalpy_kj_per_mol": 473}
{"substituent": "ethyl", "molecule": "CCc1ccc2ccc(S)cc2n1", "product": "CCc1[c]cc2ccc(S)cc2n1 + [H]", "bond_dissociation_enthalpy_kj_per_mol": 473}
{"substituent": "aminomethyl", "molecule": "NCc1ccc2ccc(S)cc2n1", "product": "NCc1[c]cc2ccc(S)cc2n1 + [H]", "bond_dissociation_enthalpy_kj_per_mol": 473}
{"substituent": "cyclopropyl", "molecule": "Sc1ccc2ccc(C3CC3)nc2c1", "product": "Sc1ccc2c[c]c(C3CC3)nc2c1 + [H]", "bond_dissociation_enthalpy_kj_per_mol": 474}
{"substituent": "benzyl", "molecule": "Sc1ccc2ccc(Cc3ccccc3)nc2c1", "product": "Sc1ccc2c[c]c(Cc3ccccc3)nc2c1 + [H]", "bond_dissociation_enthalpy_kj_per_mol": 474}
{"substituent": "mercapto", "molecule": "Sc1ccc2ccc(S)nc2c1", "product": "Sc1ccc2c[c]c(S)nc2c1 + [H]", "bond_dissociation_enthalpy_kj_per_mol": 476}
{"substituent": "ethynyl", "molecule": "C#Cc1ccc2ccc(S)cc2n1", "product": "C#Cc1[c]cc2ccc(S)cc2n1 + [H]", "bond_dissociation_enthalpy_kj_per_mol": 478}
{"substituent": "acetoxy", "molecule": "CC(=O)Oc1ccc2ccc(S)cc2n1", "product": "CC(=O)Oc1[c]cc2ccc(S)cc2n1 + [H]", "bond_dissociation_enthalpy_kj_per_mol": 479}
{"substituent": "bromo", "molecule": "Sc1ccc2ccc(Br)nc2c1", "product": "Sc1ccc2c[c]c(Br)nc2c1 + [H]", "bond_dissociation_enthalpy_kj_per_mol": 480}
{"substituent": "trifluoromethyl", "molecule": "FC(F)(F)c1ccc2ccc(S)cc2n1", "product": "FC(F)(F)c1[c]cc2ccc(S)cc2n1 + [H]", "bond_dissociation_enthalpy_kj_per_mol": 480}
{"substituent": "methoxy", "molecule": "COc1ccc2ccc(S)cc2n1", "product": "COc1[c]cc2ccc(S)cc2n1 + [H]", "bond_dissociation_enthalpy_kj_per_mol": 480}
{"substituent": "chloro", "molecule": "Sc1ccc2ccc(Cl)nc2c1", "product": "Sc1ccc2c[c]c(Cl)nc2c1 + [H]", "bond_dissociation_enthalpy_kj_per_mol": 480}
{"substituent": "acetyl", "molecule": "CC(=O)c1ccc2ccc(S)cc2n1", "product": "CC(=O)c1[c]cc2ccc(S)cc2n1 + [H]", "bond_dissociation_enthalpy_kj_per_mol": 483}
{"substituent": "formyl", "molecule": "O=Cc1ccc2ccc(S)cc2n1", "product": "O=Cc1[c]cc2ccc(S)cc2n1 + [H]", "bond_dissociation_enthalpy_kj_per_mol": 483}
{"substituent": "carbamoyl", "molecule": "NC(=O)c1ccc2ccc(S)cc2n1", "product": "NC(=O)c1[c]cc2ccc(S)cc2n1 + [H]", "bond_dissociation_enthalpy_kj_per_mol": 485}
{"substituent": "carboxy", "molecule": "O=C(O)c1ccc2ccc(S)cc2n1", "product": "O=C(O)c1[c]cc2ccc(S)cc2n1 + [H]", "bond_dissociation_enthalpy_kj_per_mol": 486}

## Deprotonation enthalpy

{"substituent": "formyl", "molecule": "CC(=O)NCOC(=O)C(O)C=O", "product": "CC(=O)NCOC(=O)[C-](O)C=O", "deprotonation_enthalpy_kj_per_mol": 1376}
{"substituent": "cyano", "molecule": "CC(=O)NCOC(=O)C(O)C#N", "product": "CC(=O)NCOC(=O)[C-](O)C#N", "deprotonation_enthalpy_kj_per_mol": 1393}
{"substituent": "acetyl", "molecule": "CC(=O)NCOC(=O)C(O)C(C)=O", "product": "CC(=O)NCOC(=O)[C-](O)C(C)=O", "deprotonation_enthalpy_kj_per_mol": 1400}
{"substituent": "carbamoyl", "molecule": "CC(=O)NCOC(=O)C(O)C(N)=O", "product": "CC(=O)NCOC(=O)[C-](O)C(N)=O", "deprotonation_enthalpy_kj_per_mol": 1433}
{"substituent": "trifluoromethyl", "molecule": "CC(=O)NCOC(=O)C(O)C(F)(F)F", "product": "CC(=O)NCOC(=O)[C-](O)C(F)(F)F", "deprotonation_enthalpy_kj_per_mol": 1446}
{"substituent": "phenyl", "molecule": "CC(=O)NCOC(=O)C(O)c1ccccc1", "product": "CC(=O)NCOC(=O)[C-](O)c1ccccc1", "deprotonation_enthalpy_kj_per_mol": 1450}
{"substituent": "mercapto", "molecule": "CC(=O)NCOC(=O)C(O)S", "product": "CC(=O)NCOC(=O)[C-](O)S", "deprotonation_enthalpy_kj_per_mol": 1467}
{"substituent": "acetamido", "molecule": "CC(=O)NCOC(=O)C(O)NC(C)=O", "product": "CC(=O)NCOC(=O)[C-](O)NC(C)=O", "deprotonation_enthalpy_kj_per_mol": 1475}
{"substituent": "methylthio", "molecule": "CSC(O)C(=O)OCNC(C)=O", "product": "CS[C-](O)C(=O)OCNC(C)=O", "deprotonation_enthalpy_kj_per_mol": 1479}
{"substituent": "aminomethyl", "molecule": "CC(=O)NCOC(=O)C(O)CN", "product": "CC(=O)NCOC(=O)[C-](O)CN", "deprotonation_enthalpy_kj_per_mol": 1489}
{"substituent": "bromo", "molecule": "CC(=O)NCOC(=O)C(O)Br", "product": "CC(=O)NCOC(=O)[C-](O)Br", "deprotonation_enthalpy_kj_per_mol": 1493}
{"substituent": "benzyl", "molecule": "CC(=O)NCOC(=O)C(O)Cc1ccccc1", "product": "CC(=O)NCOC(=O)[C-](O)Cc1ccccc1", "deprotonation_enthalpy_kj_per_mol": 1495}
{"substituent": "cyclopropyl", "molecule": "CC(=O)NCOC(=O)C(O)C1CC1", "product": "CC(=O)NCOC(=O)[C-](O)C1CC1", "deprotonation_enthalpy_kj_per_mol": 1499}
{"substituent": "ethyl", "molecule": "CCC(O)C(=O)OCNC(C)=O", "product": "CC[C-](O)C(=O)OCNC(C)=O", "deprotonation_enthalpy_kj_per_mol": 1503}
{"substituent": "H", "molecule": "CC(=O)NCOC(=O)CO", "product": "CC(=O)NCOC(=O)[CH-]O", "deprotonation_enthalpy_kj_per_mol": 1503}
{"substituent": "methyl", "molecule": "CC(=O)NCOC(=O)C(C)O", "product": "CC(=O)NCOC(=O)[C-](C)O", "deprotonation_enthalpy_kj_per_mol": 1504}
{"substituent": "tert-butyl", "molecule": "CC(=O)NCOC(=O)C(O)C(C)(C)C", "product": "CC(=O)NCOC(=O)[C-](O)C(C)(C)C", "deprotonation_enthalpy_kj_per_mol": 1505}
{"substituent": "amino", "molecule": "CC(=O)NCOC(=O)C(N)O", "product": "CC(=O)NCOC(=O)[C-](N)O", "deprotonation_enthalpy_kj_per_mol": 1512}
{"substituent": "methoxy", "molecule": "COC(O)C(=O)OCNC(C)=O", "product": "CO[C-](O)C(=O)OCNC(C)=O", "deprotonation_enthalpy_kj_per_mol": 1524}
{"substituent": "fluoro", "molecule": "CC(=O)NCOC(=O)C(O)F", "product": "CC(=O)NCOC(=O)[C-](O)F", "deprotonation_enthalpy_kj_per_mol": 1526}

## Proton affinity

{"substituent": "trifluoromethyl", "molecule": "COC(=S)CC(F)(F)F", "product": "COC(=[SH+])CC(F)(F)F", "proton_affinity_kj_per_mol": 816}
{"substituent": "difluoromethyl", "molecule": "COC(=S)CC(F)F", "product": "COC(=[SH+])CC(F)F", "proton_affinity_kj_per_mol": 821}
{"substituent": "trifluoromethoxy", "molecule": "COC(=S)COC(F)(F)F", "product": "COC(=[SH+])COC(F)(F)F", "proton_affinity_kj_per_mol": 826}
{"substituent": "bromo", "molecule": "COC(=S)CBr", "product": "COC(=[SH+])CBr", "proton_affinity_kj_per_mol": 827}
{"substituent": "chloro", "molecule": "COC(=S)CCl", "product": "COC(=[SH+])CCl", "proton_affinity_kj_per_mol": 833}
{"substituent": "methylsulfonyl", "molecule": "COC(=S)CS(C)(=O)=O", "product": "COC(=[SH+])CS(C)(=O)=O", "proton_affinity_kj_per_mol": 839}
{"substituent": "mercapto", "molecule": "COC(=S)CS", "product": "COC(=[SH+])CS", "proton_affinity_kj_per_mol": 839}
{"substituent": "4-cyanophenyl", "molecule": "COC(=S)Cc1ccc(C#N)cc1", "product": "COC(=[SH+])Cc1ccc(C#N)cc1", "proton_affinity_kj_per_mol": 844}
{"substituent": "4-pyridyl", "molecule": "COC(=S)Cc1ccncc1", "product": "COC(=[SH+])Cc1ccncc1", "proton_affinity_kj_per_mol": 852}
{"substituent": "methyl", "molecule": "CCC(=S)OC", "product": "CCC(=[SH+])OC", "proton_affinity_kj_per_mol": 854}
{"substituent": "ethynyl", "molecule": "C#CCC(=S)OC", "product": "C#CCC(=[SH+])OC", "proton_affinity_kj_per_mol": 856}
{"substituent": "ethyl", "molecule": "CCCC(=S)OC", "product": "CCCC(=[SH+])OC", "proton_affinity_kj_per_mol": 859}
{"substituent": "4-chlorophenyl", "molecule": "COC(=S)Cc1ccc(Cl)cc1", "product": "COC(=[SH+])Cc1ccc(Cl)cc1", "proton_affinity_kj_per_mol": 864}
{"substituent": "cyclobutyl", "molecule": "COC(=S)CC1CCC1", "product": "COC(=[SH+])CC1CCC1", "proton_affinity_kj_per_mol": 866}
{"substituent": "isopropenyl", "molecule": "C=C(C)CC(=S)OC", "product": "C=C(C)CC(=[SH+])OC", "proton_affinity_kj_per_mol": 871}
{"substituent": "methoxy", "molecule": "COCC(=S)OC", "product": "COCC(=[SH+])OC", "proton_affinity_kj_per_mol": 872}
{"substituent": "propynyl", "molecule": "CC#CCC(=S)OC", "product": "CC#CCC(=[SH+])OC", "proton_affinity_kj_per_mol": 874}
{"substituent": "phenyl", "molecule": "COC(=S)Cc1ccccc1", "product": "COC(=[SH+])Cc1ccccc1", "proton_affinity_kj_per_mol": 875}
{"substituent": "4-methoxyphenyl", "molecule": "COC(=S)Cc1ccc(OC)cc1", "product": "COC(=[SH+])Cc1ccc(OC)cc1", "proton_affinity_kj_per_mol": 886}
{"substituent": "2-hydroxyethyl", "molecule": "COC(=S)CCCO", "product": "COC(=[SH+])CCCO", "proton_affinity_kj_per_mol": 886}